**Computed tautomeric equilibria (gas phase, 298.15 K, from a machine-learned potential, ±0.4 kcal/mol)**

{"tautomer_a": "C#CCC(=O)OCCN", "tautomer_b": "C#CC=C(O)OCCN", "delta_h_a_to_b_kcal_per_mol": 17.1, "delta_g_a_to_b_kcal_per_mol": 18.1}
{"tautomer_a": "C#CCC(=O)OCCO", "tautomer_b": "C#CC=C(O)OCCO", "delta_h_a_to_b_kcal_per_mol": 16.5, "delta_g_a_to_b_kcal_per_mol": 16.8}